**Conformers, computed (isolated molecules, atoms numbered as in the SMILES, hydrogens last, machine-learned potential, ±0.4 kJ/mol)**

**N#CC[C@H]1C=CCC[C@H]1[C@H]1CO1**

| conformer | shape | energy above the lowest (kJ/mol) |
| --- | --- | --- |
| 1 | C2-C3-C4-C5 178°; C8-C9-C10-C11 -133° | 0.00 |
| 2 | C2-C3-C4-C5 63°; C8-C9-C10-C11 -136° | 3.95 |
| 3 | C2-C3-C4-C5 58°; C8-C9-C10-C11 -30° | 4.45 |
| 4 | C2-C3-C4-C5 159°; C8-C9-C10-C11 -149° | 5.49 |
| 5 | C2-C3-C4-C5 -52°; C8-C9-C10-C11 -137° | 5.88 |

**CC(=O)N[C@H](C=O)CCc1ccccc1**

| conformer | shape | energy above the lowest (kJ/mol) |
| --- | --- | --- |
| 1 | C1-C2-N4-C5 171°; C2-N4-C5-C6 -139°; N4-C5-C6-O7 -8°; N4-C5-C8-C9 -79°; C5-C8-C9-C10 -74° | 0.00 |
| 2 | C1-C2-N4-C5 -178°; C2-N4-C5-C6 -169°; N4-C5-C6-O7 -7°; N4-C5-C8-C9 66°; C5-C8-C9-C10 -64° | 0.21 |
| 3 | C1-C2-N4-C5 174°; C2-N4-C5-C6 -162°; N4-C5-C6-O7 8°; N4-C5-C8-C9 48°; C5-C8-C9-C10 57° | 0.26 |
| 4 | C1-C2-N4-C5 175°; C2-N4-C5-C6 -162°; N4-C5-C6-O7 -2°; N4-C5-C8-C9 -144°; C5-C8-C9-C10 -60° | 3.77 |
| 5 | C1-C2-N4-C5 170°; C2-N4-C5-C6 -139°; N4-C5-C6-O7 -6°; N4-C5-C8-C9 -64°; C5-C8-C9-C10 180° | 3.82 |

**CC(C)[C@H](N)c1cnc(Cc2nn[nH]n2)cn1**

| conformer | shape | energy above the lowest (kJ/mol) |
| --- | --- | --- |
| 1 | C1-C2-C4-N5 -60°; C2-C4-N5-H26 -72°; C2-C4-C6-C7 -112°; N8-C9-C10-C11 113°; C9-C10-C11-N12 71° | 0.00 |
| 2 | C1-C2-C4-N5 177°; C2-C4-N5-H26 -72°; C2-C4-C6-C7 -111°; N8-C9-C10-C11 -107°; C9-C10-C11-N12 -76° | 0.15 |
| 3 | C1-C2-C4-N5 177°; C2-C4-N5-H26 173°; C2-C4-C6-C7 -113°; N8-C9-C10-C11 120°; C9-C10-C11-N12 -93° | 1.83 |
| 4 | C1-C2-C4-N5 -60°; C2-C4-N5-H26 -72°; C2-C4-C6-C7 -109°; N8-C9-C10-C11 -114°; C9-C10-C11-N12 94° | 2.08 |
| 5 | C1-C2-C4-N5 63°; C2-C4-N5-H26 164°; C2-C4-C6-C7 -92°; N8-C9-C10-C11 -110°; C9-C10-C11-N12 -78° | 3.24 |

**CC(=O)Nc1ccc(OC(C)=O)nc1**

| conformer | shape | energy above the lowest (kJ/mol) |
| --- | --- | --- |
| 1 | C1-C2-N4-C5 -177°; C2-N4-C5-C6 0°; C7-C8-O9-C10 102°; C8-O9-C10-C11 174° | 0.00 |
| 2 | C1-C2-N4-C5 177°; C2-N4-C5-C6 -176°; C7-C8-O9-C10 -65°; C8-O9-C10-C11 -178° | 5.15 |
| 3 | C1-C2-N4-C5 177°; C2-N4-C5-C6 3°; C7-C8-O9-C10 -130°; C8-O9-C10-C11 16° | 12.19 |
| 4 | C1-C2-N4-C5 -5°; C2-N4-C5-C6 55°; C7-C8-O9-C10 64°; C8-O9-C10-C11 178° | 13.77 |
| 5 | C1-C2-N4-C5 176°; C2-N4-C5-C6 -169°; C7-C8-O9-C10 136°; C8-O9-C10-C11 -19° | 15.98 |

**CC(=O)C/C=C/CC(C)(C)C**

| conformer | shape | energy above the lowest (kJ/mol) |
| --- | --- | --- |
| 1 | C1-C2-C4-C5 81°; C2-C4-C5-C6 -114°; C5-C6-C7-C8 -114°; C6-C7-C8-C9 63° | 0.00 |
| 2 | C1-C2-C4-C5 -83°; C2-C4-C5-C6 115°; C5-C6-C7-C8 -113°; C6-C7-C8-C9 62° | 0.73 |
| 3 | C1-C2-C4-C5 167°; C2-C4-C5-C6 -124°; C5-C6-C7-C8 -111°; C6-C7-C8-C9 -59° | 0.91 |
| 4 | C1-C2-C4-C5 -167°; C2-C4-C5-C6 126°; C5-C6-C7-C8 -114°; C6-C7-C8-C9 -178° | 1.65 |
| 5 | C1-C2-C4-C5 -68°; C2-C4-C5-C6 -107°; C5-C6-C7-C8 -114°; C6-C7-C8-C9 62° | 2.42 |

**C[Si](C)(C)/C(Cc1ccc(C(F)(F)F)cc1)=N/O**

| conformer | shape | energy above the lowest (kJ/mol) |
| --- | --- | --- |
| 1 | C1-Si2-C5-C6 -158°; Si2-C5-C6-C7 -69°; C5-C6-C7-C8 -59°; C9-C10-C11-F12 174°; C5-N17-O18-H34 177° | 0.00 |
| 2 | C1-Si2-C5-C6 -156°; Si2-C5-C6-C7 -71°; C5-C6-C7-C8 -59°; C9-C10-C11-F12 151°; C5-N17-O18-H34 177° | 0.07 |
| 3 | C1-Si2-C5-C6 52°; Si2-C5-C6-C7 -84°; C5-C6-C7-C8 -53°; C9-C10-C11-F12 -178°; C5-N17-O18-H34 177° | 0.97 |
| 4 | C1-Si2-C5-C6 44°; Si2-C5-C6-C7 -85°; C5-C6-C7-C8 133°; C9-C10-C11-F12 -82°; C5-N17-O18-H34 178° | 1.23 |